# Conformers of COC(=O)c1cccc(C(F)(F)F)c1Br (computed, gas phase, atoms numbered as in the SMILES, hydrogens last, from a machine-learned potential, ±0.004 eV)

conformer: shape | relative energy (eV)
- 1: C1-O2-C3-O4 -5°; O2-C3-C5-C6 120°; C8-C9-C10-F11 116° | 0.000
- 2: C1-O2-C3-O4 -1°; O2-C3-C5-C6 -44°; C8-C9-C10-F11 -121° | 0.005
- 3: C1-O2-C3-O4 178°; O2-C3-C5-C6 99°; C8-C9-C10-F11 -120° | 0.260